One bond to hydrogen stretched or pressed: computed positions (Å) and forces (kJ/mol/Å, ±0.9); atoms in the order of the SMILES, hydrogens last

molecule	bond	relaxed length (Å)	length (Å)	force on H, away from its neighbour (kJ/mol/Å)	energy above the relaxed shape (kJ/mol)
OO/C=C/CC1CC1	C8–H17	1.079	1.403	-455.2	99.8

OO/C=C/CC1CC1

atom x y z Fx Fy Fz
O1 3.275 0.246 1.816 -0.3 -1.1 -0.7
O2 3.507 -0.213 0.469 -0.2 0.7 1.3
C3 2.316 -0.523 -0.133 1.4 -1.5 -3.7
C4 1.087 -0.421 0.360 -2.3 -0.1 0.5
C5 -0.121 -0.786 -0.450 2.0 2.3 8.3
C6 -1.053 0.386 -0.638 2.0 17.7 4.5
C7 -2.517 0.142 -0.857 -8.1 17.0 3.6
C8 -2.035 0.716 0.449 -75.3 383.5 56.5
H9 3.375 1.197 1.691 0.9 0.7 -0.1
H10 2.536 -0.889 -1.128 -0.1 0.6 1.9
H11 0.939 -0.055 1.366 -0.2 0.0 0.0
H12 -0.675 -1.585 0.053 0.2 -1.0 -0.3
H13 0.187 -1.179 -1.421 -0.9 0.0 -2.2
H14 -0.622 1.229 -1.161 -0.2 -1.1 -2.2
H15 -3.049 0.796 -1.530 1.2 -2.6 -1.5
H16 -2.853 -0.885 -0.859 -2.8 0.3 3.4
H17 -2.310 2.065 0.717 88.6 -439.2 -80.8
H18 -2.050 0.068 1.314 -5.9 23.8 11.4